Computed reaction enthalpies from bond strengths (isolated molecules, 298.15 K, bond dissociation enthalpies in kcal/mol, ±0.4 kcal/mol):

O=C(CO)CCl + hydrogen fluoride (F) → OCF + O=CCCl; broken C-C in O=C(CO)CCl 82.0, F-H in hydrogen fluoride (F) 136.3; formed C-F in OCF 116.6, C-H in O=CCCl 89.3; ΔH 218.3 - 205.9 = 12.4 kcal/mol